# Calculated geometry (gas phase, Å, at the energy minimum)

## COCc1ccc(C(C)C)cc1, C11H16O

28
COCc1ccc(C(C)C)cc1
H 1.8110 -3.9715 0.1570
C -3.6644 1.7759 -0.2915
H 0.1749 -3.3022 0.2161
H 1.7087 -2.0424 1.7057
H 3.2899 -1.4374 -0.8326
H -3.2306 0.7799 -0.1743
H 3.6024 -0.7377 0.7547
C 3.2017 -1.6103 0.2406
H -4.6084 1.8217 0.2430
H -0.2108 1.3084 -2.1987
C -0.5523 1.1355 1.1568
C -0.7202 1.6162 -0.1399
H 3.8183 -2.4733 0.4925
C 1.2030 -3.0981 -0.0801
C 0.2377 0.0183 1.3972
C -1.5757 2.8320 -0.3915
O -2.8303 2.7742 0.2558
H -1.0896 3.7243 0.0017
H 1.2206 -2.9623 -1.1620
H -1.7122 2.9662 -1.4715
H 1.2005 -0.6551 -1.7707
C 0.8875 -0.6457 0.3563
C -0.0814 0.9538 -1.1836
H -1.0555 1.6341 1.9748
H -3.8431 1.9586 -1.3560
C 0.7164 -0.1588 -0.9393
C 1.7456 -1.8588 0.6292
H 0.3561 -0.3454 2.4103

Rotational constants (GHz): 2.391, 0.425, 0.422

## C#Cc1ccnc(SC)n1, C7H6N2S

16
C#Cc1ccnc(SC)n1
H 2.5604 -1.4662 -0.1559
N 0.4205 2.1517 -0.1272
H 1.8800 -1.4255 -1.7939
C -1.8245 -1.2470 0.7388
N 0.1541 -0.2259 -0.0719
H -1.1362 3.2967 0.5596
C -0.7948 2.2836 0.3907
C -2.4776 -2.2283 0.9921
S 2.4367 0.7794 -1.0093
C -1.6016 1.1973 0.7062
H 3.6240 -1.1586 -1.5506
C 2.6313 -1.0027 -1.1346
H -3.0445 -3.0995 1.2092
C 0.8307 0.8903 -0.3303
H -2.5871 1.3163 1.1269
C -1.0713 -0.0614 0.4502

Rotational constants (GHz): 1.970, 0.856, 0.599

## [N-]=[N+]=NCC(F)F, C2H3F2N3

10
[N-]=[N+]=NCC(F)F
F 0.7227 -0.7145 -1.3427
H 0.6172 -1.7128 0.3716
H 0.3188 0.4170 1.6939
N -2.2909 0.8148 -1.6001
N -1.7580 0.5317 -0.6429
H 0.4592 1.3401 0.1858
C 0.9036 -0.7296 0.0035
C 0.1213 0.4008 0.6263
F 2.2244 -0.5390 0.2407
N -1.3181 0.1914 0.4639

Rotational constants (GHz): 6.491, 1.652, 1.395

## CCOc1ccc(OCC)c(Cl)c1, C10H13ClO2

26
CCOc1ccc(OCC)c(Cl)c1
C -4.1108 0.6395 2.6935
H -0.7599 1.6953 0.7899
H 4.7725 -0.9600 -2.1073
H -4.4932 1.5792 3.0885
H 1.2797 1.4987 -0.5220
H 2.4451 1.0031 -2.4037
C -1.2508 -0.3893 0.7123
H -2.0637 1.3108 2.5786
Cl -1.7767 -3.0369 0.5483
H 0.6321 -2.7216 -0.8996
O 2.2216 -0.8575 -1.5434
O -2.3964 -0.3741 1.4356
C 3.0323 0.2669 -1.8473
H -2.9985 1.5686 1.0946
C -2.8335 0.8829 1.9302
C 0.7025 0.6091 -0.3261
H 4.8496 0.6061 -2.9252
H 3.3758 0.7338 -0.9200
H 3.8449 -0.6903 -3.5864
C 4.1971 -0.2265 -2.6678
H -4.8634 0.2022 2.0413
H -3.9327 -0.0417 3.5222
C -0.8297 -1.6337 0.2169
C -0.4702 0.7212 0.4284
C 1.1019 -0.6293 -0.8040
C 0.3242 -1.7564 -0.5274

Rotational constants (GHz): 1.330, 0.335, 0.269

## OB(O)[C@@]12COCN[C@@H]1CC[C@@H](C(F)F)C2, C9H16BF2NO3

32
OB(O)[C@@]12COCN[C@@H]1CC[C@@H](C(F)F)C2
B -1.9614 -0.0506 -1.3738
O -0.0423 -2.2292 -1.6525
H 0.5735 -0.5971 2.1491
H 1.6602 0.2769 -2.7302
H 1.9444 -1.8006 -1.4631
C 1.7174 0.5984 -0.0566
H 2.1571 1.3033 1.9372
C 0.1927 0.4006 1.9127
C 1.1039 -1.5917 -2.1409
H -1.4383 1.3137 0.8764
N 0.8557 -0.1627 -2.2985
H 0.9338 2.2423 1.0922
C 0.5338 0.4969 -1.0195
C -0.6881 -0.2321 -0.4209
H 2.1435 -0.3872 0.1389
H -0.9271 0.1236 -2.9626
H -1.2490 -2.2927 -0.0306
H -3.8894 -0.0610 -1.4532
H 0.4504 -1.9505 0.3283
C -1.0145 0.3084 0.9795
C -0.2225 1.0113 3.2252
H 2.5034 1.1937 -0.5278
F 0.8373 1.0756 4.0790
C -0.3753 -1.7330 -0.3606
F -1.1652 0.2432 3.8344
H -1.7976 -0.3035 1.4267
H -0.6282 2.0195 3.1238
C 1.3017 1.2253 1.2675
H 1.3199 -2.0165 -3.1179
H 0.2281 1.5194 -1.2659
O -1.8628 0.2005 -2.7007
O -3.1949 -0.1440 -0.7958

Rotational constants (GHz): 0.859, 0.354, 0.299